# Geometry and vibrations of COCC(=O)/N=C/[S@](C)=O, C5H9NO3S, calculated (isolated molecules, Å, at the energy minimum)

19
COCC(=O)/N=C/[S@](C)=O C5H9NO3S
C 1.83 3.16 -0.34
O 0.57 2.92 -0.95
C -0.18 1.96 -0.28
C 0.29 0.54 -0.52
O 1.28 0.23 -1.13
N -0.55 -0.41 0.13
C -0.92 -1.40 -0.57
S -1.98 -2.69 0.12
C -0.84 -3.14 1.43
O -2.00 -3.78 -0.88
H 2.30 3.96 -0.91
H 2.46 2.27 -0.37
H 1.70 3.49 0.70
H -0.19 2.12 0.81
H -1.21 2.03 -0.63
H -0.67 -1.56 -1.63
H -1.32 -3.92 2.00
H -0.66 -2.26 2.04
H 0.08 -3.50 0.98

Frequencies (harmonic, cm-1): 17, 46, 64, 110, 124, 138, 184, 214, 223, 268, 314, 324, 362, 413, 508, 573, 678, 683, 798, 874, 948, 954, 970, 994, 1043, 1111, 1129, 1184, 1194, 1245, 1290, 1317, 1328, 1405, 1455, 1460, 1472, 1486, 1499, 1522, 1668, 1794, 2996, 3012, 3050, 3062, 3084, 3096, 3156, 3162, 3167
Zero-point energy: 90.3 kcal/mol
Entropy at 298.15 K (vibrations below 60 cm^-1 counted as 60): 459.4 J/(mol K)
Rotational constants (GHz): 3.695, 0.411, 0.408